# Proton affinities of acetoxycyclopentane (CC(=O)OC1CCCC1), calculated (isolated molecules, 298.15 K, ±2 kJ/mol)

ion formed: atom | proton affinity (kJ/mol)
CC(=[OH+])OC1CCCC1: O | 848
CC(=O)[OH+]C1CCCC1: O | 773